# Enthalpies of isomers, computed (gas phase, 298.15 K)

## C14H19N (±0.2 kcal/mol)

| isomer | relative enthalpy (kcal/mol) |
| --- | --- |
| c1ccc(N[C@@H]2C[C@H]3CCCC[C@@H]32)cc1 | 6.1 |
| c1ccc(N[C@@H]2C[C@@H]3CCCC[C@H]32)cc1 | 4.5 |
| c1ccc(N[C@@H]2C[C@H]3CCCC[C@H]32)cc1 | 0.8 |
| c1ccc(N[C@@H]2C[C@@H]3CCCC[C@@H]32)cc1 | 0.0 |

## C7H10OS (±0.19 kcal/mol)

| isomer | relative enthalpy (kcal/mol) |
| --- | --- |
| C#CC[C@@H]1C[C@@H]1[S@](C)=O | 2.2 |
| C#CC[C@@H]1C[C@@H]1[S@@](C)=O | 2.0 |
| C#CC[C@@H]1C[C@H]1[S@](C)=O | 0.2 |
| C#CC[C@@H]1C[C@H]1[S@@](C)=O | 0.0 |

## C13H20BrN3O6S (±0.3 kcal/mol)

| isomer | relative enthalpy (kcal/mol) |
| --- | --- |
| C[C@@H](O)CC[C@@]1(Br)[C@@H](C(N)=O)S[C@]1(C(=O)O)C(=O)CNC/C=N/O | 4.4 |
| C[C@@H](O)CC[C@]1(Br)[C@@H](C(N)=O)S[C@@]1(C(=O)O)C(=O)CNC/C=N/O | 3.0 |
| C[C@@H](O)CC[C@@]1(Br)[C@@H](C(N)=O)S[C@@]1(C(=O)O)C(=O)CNC/C=N/O | 0.0 |

## C7H11ClN2O (±0.2 kcal/mol)

| isomer | relative enthalpy (kcal/mol) |
| --- | --- |
| CO/C(CCC#N)=N\CCCl | 3.7 |
| CO/C(CCC#N)=N/CCCl | 0.0 |

## C11H13Cl (±0.5 kcal/mol)

| isomer | relative enthalpy (kcal/mol) |
| --- | --- |
| ClC[C@@H]1C[C@H]1Cc1ccccc1 | 8.7 |
| Cl[C@@H](Cc1ccccc1)C1CC1 | 7.3 |
| C=CC[C@@H](CCl)c1ccccc1 | 3.8 |
| ClCC/C=C/Cc1ccccc1 | 2.8 |
| C=C[C@@H](Cl)CCc1ccccc1 | 1.8 |
| CCC/C=C/c1ccc(Cl)cc1 | 0.0 |

## C13H14O2S (±0.7 kcal/mol)

| isomer | relative enthalpy (kcal/mol) |
| --- | --- |
| C=C[C@@H](S/C=C\Oc1ccccc1)[C@@H]1CO1 | 73.6 |
| C#CCCOC(=S)Cc1ccc(OC)cc1 | 64.6 |
| C[S@@](=O)/C=C/C=C/C=C\Oc1ccccc1 | 63.2 |
| C#CCCC(=O)SCc1ccc(OC)cc1 | 51.1 |
| CS(=O)(=O)/C=C/C=C/C=C/c1ccccc1 | 40.5 |
| COc1ccc(COCc2cccs2)cc1 | 31.6 |
| C=C[C@@H](S/C=C/C(=O)OC)c1ccccc1 | 27.9 |
| OC[C@@H](Cc1cccs1)Oc1ccccc1 | 19.1 |
| COc1ccc(-c2ccc(CCO)s2)cc1 | 18.2 |
| CCc1ccc2cccc(S(C)(=O)=O)c2c1 | 3.0 |
| CCc1cccc2ccc(S(C)(=O)=O)cc12 | 2.0 |
| Cc1ccc(CC(O)(O)c2cccs2)cc1 | 0.0 |

## C8H14OSi (±0.2 kcal/mol)

| isomer | relative enthalpy (kcal/mol) |
| --- | --- |
| OCC[C@H]1C=C[C@H]([SiH3])C=C1 | 0.2 |
| OCC[C@H]1C=C[C@@H]([SiH3])C=C1 | 0.0 |

## C11H9ClO2 (±0.6 kcal/mol)

| isomer | relative enthalpy (kcal/mol) |
| --- | --- |
| COC(=O)C1=C[C@@H]1c1ccc(Cl)cc1 | 17.5 |
| COC(=O)[C@@H]1C=C1c1ccc(Cl)cc1 | 9.7 |
| O=C(O)CC1=C[C@@H]1c1ccc(Cl)cc1 | 3.4 |
| O=C(O)C[C@@H]1C=C1c1ccc(Cl)cc1 | 0.0 |